Bonds broken and formed, computed (isolated molecules, 298.15 K, bond dissociation enthalpies in kJ/mol, from a machine-learned potential, ±3 kJ/mol)

NC(=O)c1csc(-c2ccccc2)n1 + hydrogen chloride, Cl -> NC(=O)c1csc(-c2ccccc2Cl)n1 + hydrogen, [H][H]
Broken: C-H in NC(=O)c1csc(-c2ccccc2)n1 471, Cl-H in hydrogen chloride, Cl 431
Formed: C-Cl in NC(=O)c1csc(-c2ccccc2Cl)n1 393, H-H in hydrogen, [H][H] 435
ΔH = 902 - 828 = 74 kJ/mol